**Enthalpies of isomers of C12H21N7O, calculated (isolated molecules, 298.15 K, from a machine-learned potential, ±1.3 kJ/mol)**

isomer: relative enthalpy (kJ/mol)
- ONc1[nH]nnc1/C=N/[C@@H]1CNCC[C@@H]2NCCC[C@@H]21: 0.0
- ONc1[nH]nnc1/C=N/[C@@H]1CNCC[C@@H]2NCCC[C@H]21: 2.8
- ONc1[nH]nnc1/C=N/[C@@H]1CNCC[C@H]2NCCC[C@@H]12: 12.5
- ONc1[nH]nnc1/C=N/[C@@H]1CNCC[C@H]2NCCC[C@H]12: 13.9